**Computed conformers (isolated molecules, atoms numbered as in the SMILES, hydrogens last, ±0.004 eV)**

CP(C)COC(=O)CC(N)=O:

conformer	shape	ΔE (eV)
1	C1-P2-C4-O5 50°; P2-C4-O5-C6 -100°; C4-O5-C6-O7 -2°; O5-C6-C8-C9 -127°; C6-C8-C9-N10 -41°; hydrogen bond N10-H···O7 2.06 Å	0.000
2	C1-P2-C4-O5 -52°; P2-C4-O5-C6 -100°; C4-O5-C6-O7 -2°; O5-C6-C8-C9 158°; C6-C8-C9-N10 23°; hydrogen bond N10-H···O7 1.97 Å	0.016
3	C1-P2-C4-O5 51°; P2-C4-O5-C6 -178°; C4-O5-C6-O7 1°; O5-C6-C8-C9 -147°; C6-C8-C9-N10 -32°; hydrogen bond N10-H···O7 2.00 Å	0.026
4	C1-P2-C4-O5 180°; P2-C4-O5-C6 87°; C4-O5-C6-O7 5°; O5-C6-C8-C9 -150°; C6-C8-C9-N10 -29°; hydrogen bond N10-H···O7 1.99 Å	0.073
5	C1-P2-C4-O5 87°; P2-C4-O5-C6 -96°; C4-O5-C6-O7 -1°; O5-C6-C8-C9 146°; C6-C8-C9-N10 34°; hydrogen bond N10-H···O7 2.00 Å	0.092

CP(C)COC(=O)CCO:

conformer	shape	ΔE (eV)
1	C1-P2-C4-O5 52°; P2-C4-O5-C6 -177°; C4-O5-C6-O7 -1°; O5-C6-C8-C9 173°; C6-C8-C9-O10 63°; hydrogen bond O10-H···O7 2.15 Å	0.000
2	C1-P2-C4-O5 175°; P2-C4-O5-C6 179°; C4-O5-C6-O7 1°; O5-C6-C8-C9 -170°; C6-C8-C9-O10 -64°; hydrogen bond O10-H···O7 2.15 Å	0.051
3	C1-P2-C4-O5 52°; P2-C4-O5-C6 -101°; C4-O5-C6-O7 -1°; O5-C6-C8-C9 33°; C6-C8-C9-O10 -73°	0.066
4	C1-P2-C4-O5 51°; P2-C4-O5-C6 177°; C4-O5-C6-O7 1°; O5-C6-C8-C9 139°; C6-C8-C9-O10 -68°	0.109
5	C1-P2-C4-O5 51°; P2-C4-O5-C6 177°; C4-O5-C6-O7 0°; O5-C6-C8-C9 174°; C6-C8-C9-O10 -177°	0.146